**Reaction energies, calculated (gas phase, 298.15 K, from a machine-learned potential, ±3 kJ/mol)**

reaction: ΔH (kJ/mol); ΔG (kJ/mol); log10 K
- O=C(O)C1CCC(O)(Cl)CNC1 = O=C(O)C1CC=C(Cl)CNC1 + water (O): 61; 10; -1.7
- O=C(O)C1CCC(O)(Cl)CNC1 + chlorine (ClCl) = O=C(O)C1CCC(O)(Cl)C(Cl)NC1 + hydrogen chloride (Cl): -137; -133; 23.4
- O=C(O)C1CCC(O)(Cl)CNC1 + methane (C) = CC1CCC(O)(Cl)CNC1 + formic acid (O=CO): 34; 26; -4.6
- O=C(O)C1CCC(O)(Cl)CNC1 = OC1(Cl)CCCCNC1 + carbon dioxide (O=C=O): -24; -69; 12.0
- O=C(O)C1CCC(O)(Cl)CNC1 = O=C(O)C1CC=C(O)CNC1 + hydrogen chloride (Cl): 67; 19; -3.3
- O=C(O)C1CCC(O)(Cl)CNC1 = O=C(O)C1CCC(O)=CNC1 + hydrogen chloride (Cl): 59; 12; -2.0
- O=C(O)C1CCC(O)(Cl)CNC1 + water (O) = O=C(O)C1CCC(O)(O)CNC1 + hydrogen chloride (Cl): -3; -1; 0.3
- O=C(O)C1CCC(O)(Cl)CNC1 + chlorine (ClCl) = O=C(O)C1CNCC(O)(Cl)CC1Cl + hydrogen chloride (Cl): -119; -117; 20.5